Computed positions (Å), relaxed molecules. Atoms in the order of the SMILES, hydrogens last

# O[C@@H](/C=C\c1cccs1)C(F)F

atom,x (Å),y (Å),z (Å)
O1,-0.648,-0.911,1.869
C2,-0.606,0.418,1.360
C3,-1.437,0.624,0.131
C4,-1.032,0.341,-1.116
C5,0.247,-0.236,-1.505
C6,1.099,-1.070,-0.816
C7,2.257,-1.410,-1.561
C8,2.269,-0.842,-2.804
S9,0.874,0.105,-3.076
C10,-1.021,1.357,2.474
F11,-2.325,1.131,2.799
F12,-0.926,2.645,2.064
H13,-1.571,-1.171,1.927
H14,0.443,0.614,1.135
H15,-2.425,1.044,0.269
H16,-1.710,0.574,-1.928
H17,0.872,-1.455,0.166
H18,3.041,-2.055,-1.196
H19,3.023,-0.930,-3.568
H20,-0.424,1.225,3.374

# O=[N+]([O-])CC(=S)Oc1ccccc1

atom,x (Å),y (Å),z (Å)
O1,3.764,2.273,0.545
N2,3.192,1.354,-0.013
O3,3.343,0.167,0.224
C4,2.256,1.715,-1.129
C5,1.076,0.783,-1.156
S6,0.627,-0.070,-2.454
O7,0.468,0.834,0.035
C8,-0.585,-0.054,0.283
C9,-1.882,0.416,0.205
C10,-2.923,-0.455,0.512
C11,-2.649,-1.766,0.884
C12,-1.332,-2.212,0.959
C13,-0.284,-1.352,0.658
H14,1.949,2.742,-0.952
H15,2.828,1.634,-2.047
H16,-2.068,1.439,-0.089
H17,-3.944,-0.108,0.456
H18,-3.460,-2.440,1.118
H19,-1.121,-3.229,1.254
H20,0.748,-1.668,0.709